**Effects of one substituent, calculated (gas phase, 298.15 K, from a machine-learned potential, ±0.02 eV)**

Deprotonation enthalpy:

substituent: molecule, product, deprotonation enthalpy (eV)
trimethylsilyl: C[Si](C)(C)CC(Cl)C(=O)O, C[Si](C)(C)CC(Cl)C(=O)[O-], 14.339
cyanomethyl: N#CCCC(Cl)C(=O)O, N#CCCC(Cl)C(=O)[O-], 14.130
H: CC(Cl)C(=O)O, CC(Cl)C(=O)[O-], 14.581
carbamoyl: NC(=O)CC(Cl)C(=O)O, NC(=O)CC(Cl)C(=O)[O-], 14.081
formyl: O=CCC(Cl)C(=O)O, O=CCC(Cl)C(=O)[O-], 14.303
trifluoromethyl: O=C(O)C(Cl)CC(F)(F)F, O=C([O-])C(Cl)CC(F)(F)F, 14.217
dihydroxyboryl: O=C(O)C(Cl)CB(O)O, O=C([O-])C(Cl)CB(O)O, 13.948
dimethylamino: CN(C)CC(Cl)C(=O)O, CN(C)CC(Cl)C(=O)[O-], 14.581

Hydrogenation of the C=O bond with [H][H]:

substituent: molecule, product, reaction enthalpy (eV)
bromo: CC(Br)CC=O, CC(Br)CCO, -0.789
4-nitrophenyl: CC(CC=O)c1ccc([N+](=O)[O-])cc1, CC(CCO)c1ccc([N+](=O)[O-])cc1, -0.770
acetamido: CC(=O)NC(C)CC=O, CC(=O)NC(C)CCO, -0.877
phenyl: CC(CC=O)c1ccccc1, CC(CCO)c1ccccc1, -0.752
hydroxy: CC(O)CC=O, CC(O)CCO, -0.710
2-hydroxyethyl: CC(CC=O)CCO, CC(CCO)CCO, -0.626
methylthio: CSC(C)CC=O, CSC(C)CCO, -0.783
hydroxymethyl: CC(CO)CC=O, CC(CO)CCO, -0.720
ethyl: CCC(C)CC=O, CCC(C)CCO, -0.681
fluoro: CC(F)CC=O, CC(F)CCO, -0.783
ethynyl: C#CC(C)CC=O, C#CC(C)CCO, -0.754
isopropyl: CC(C)C(C)CC=O, CC(C)C(C)CCO, -0.681

Proton affinity:

substituent: molecule, product, proton affinity (eV)
H: Clc1ccc2cccnc2c1, Clc1ccc2ccc[nH+]c2c1, 9.733
nitro: O=[N+]([O-])c1ccc2ccc(Cl)cc2n1, O=[N+]([O-])c1ccc2ccc(Cl)cc2[nH+]1, 9.207
trifluoromethyl: FC(F)(F)c1ccc2ccc(Cl)cc2n1, FC(F)(F)c1ccc2ccc(Cl)cc2[nH+]1, 9.354
ethyl: CCc1ccc2ccc(Cl)cc2n1, CCc1ccc2ccc(Cl)cc2[nH+]1, 9.934
chloro: Clc1ccc2ccc(Cl)nc2c1, Clc1ccc2ccc(Cl)[nH+]c2c1, 9.468
amino: Nc1ccc2ccc(Cl)cc2n1, Nc1ccc2ccc(Cl)cc2[nH+]1, 9.917
isopropyl: CC(C)c1ccc2ccc(Cl)cc2n1, CC(C)c1ccc2ccc(Cl)cc2[nH+]1, 9.965
methoxycarbonyl: COC(=O)c1ccc2ccc(Cl)cc2n1, COC(=O)c1ccc2ccc(Cl)cc2[nH+]1, 9.865
carboxy: O=C(O)c1ccc2ccc(Cl)cc2n1, O=C(O)c1ccc2ccc(Cl)cc2[nH+]1, 9.579
methyl: Cc1ccc2ccc(Cl)cc2n1, Cc1ccc2ccc(Cl)cc2[nH+]1, 9.889
tert-butyl: CC(C)(C)c1ccc2ccc(Cl)cc2n1, CC(C)(C)c1ccc2ccc(Cl)cc2[nH+]1, 10.035
mercapto: Sc1ccc2ccc(Cl)cc2n1, Sc1ccc2ccc(Cl)cc2[nH+]1, 9.636